## Enthalpies of homolysis, computed (isolated molecules, 298.15 K, some bonds left out, from a machine-learned potential, ±1.9 kJ/mol)

### NCc1nc(N)cs1

{"bond": "C-N", "radicals_formed": "amino radical, [NH2] + [CH2]c1nc(N)cs1", "enthalpy_of_homolysis_kj_per_mol": 293}
{"bond": "C-H", "radicals_formed": "N[CH]c1nc(N)cs1 + hydrogen atom, [H]", "enthalpy_of_homolysis_kj_per_mol": 316}
{"bond": "N-H", "radicals_formed": "[NH]c1csc(CN)n1 + hydrogen atom, [H]", "enthalpy_of_homolysis_kj_per_mol": 367}
{"bond": "C-C", "radicals_formed": "[CH2]N + Nc1cs[c]n1", "enthalpy_of_homolysis_kj_per_mol": 404}
{"bond": "N-H", "radicals_formed": "[NH]Cc1nc(N)cs1 + hydrogen atom, [H]", "enthalpy_of_homolysis_kj_per_mol": 417}
{"bond": "C-N", "radicals_formed": "NCc1n[c]cs1 + amino radical, [NH2]", "enthalpy_of_homolysis_kj_per_mol": 446}
{"bond": "C-H", "radicals_formed": "NCc1nc(N)[c]s1 + hydrogen atom, [H]", "enthalpy_of_homolysis_kj_per_mol": 482}

### NCc1nc(S)cs1

{"bond": "C-N", "radicals_formed": "amino radical, [NH2] + [CH2]c1nc(S)cs1", "enthalpy_of_homolysis_kj_per_mol": 299}
{"bond": "C-H", "radicals_formed": "N[CH]c1nc(S)cs1 + hydrogen atom, [H]", "enthalpy_of_homolysis_kj_per_mol": 318}
{"bond": "S-H", "radicals_formed": "NCc1nc([S])cs1 + hydrogen atom, [H]", "enthalpy_of_homolysis_kj_per_mol": 332}
{"bond": "C-S", "radicals_formed": "NCc1n[c]cs1 + sulfanyl radical, [SH]", "enthalpy_of_homolysis_kj_per_mol": 373}
{"bond": "N-H", "radicals_formed": "[NH]Cc1nc(S)cs1 + hydrogen atom, [H]", "enthalpy_of_homolysis_kj_per_mol": 422}
{"bond": "C-H", "radicals_formed": "NCc1nc(S)[c]s1 + hydrogen atom, [H]", "enthalpy_of_homolysis_kj_per_mol": 498}

### Nc1csc(Br)n1

{"bond": "C-Br", "radicals_formed": "Nc1cs[c]n1 + bromine atom, [Br]", "enthalpy_of_homolysis_kj_per_mol": 330}
{"bond": "N-H", "radicals_formed": "[NH]c1csc(Br)n1 + hydrogen atom, [H]", "enthalpy_of_homolysis_kj_per_mol": 371}
{"bond": "C-N", "radicals_formed": "amino radical, [NH2] + Brc1n[c]cs1", "enthalpy_of_homolysis_kj_per_mol": 450}
{"bond": "C-H", "radicals_formed": "Nc1[c]sc(Br)n1 + hydrogen atom, [H]", "enthalpy_of_homolysis_kj_per_mol": 477}

### Nc1csc(C(F)(F)F)n1

{"bond": "N-H", "radicals_formed": "[NH]c1csc(C(F)(F)F)n1 + hydrogen atom, [H]", "enthalpy_of_homolysis_kj_per_mol": 379}
{"bond": "C-C", "radicals_formed": "Nc1cs[c]n1 + F[C](F)F", "enthalpy_of_homolysis_kj_per_mol": 442}
{"bond": "C-N", "radicals_formed": "amino radical, [NH2] + FC(F)(F)c1n[c]cs1", "enthalpy_of_homolysis_kj_per_mol": 450}
{"bond": "C-F", "radicals_formed": "Nc1csc([C](F)F)n1 + fluorine atom, [F]", "enthalpy_of_homolysis_kj_per_mol": 479}
{"bond": "C-H", "radicals_formed": "Nc1[c]sc(C(F)(F)F)n1 + hydrogen atom, [H]", "enthalpy_of_homolysis_kj_per_mol": 500}

### Nc1csc(C=O)n1

{"bond": "N-H", "radicals_formed": "[NH]c1csc(C=O)n1 + hydrogen atom, [H]", "enthalpy_of_homolysis_kj_per_mol": 380}
{"bond": "C-H", "radicals_formed": "Nc1csc([C]=O)n1 + hydrogen atom, [H]", "enthalpy_of_homolysis_kj_per_mol": 387}
{"bond": "C-C", "radicals_formed": "Nc1cs[c]n1 + formyl radical, [CH]=O", "enthalpy_of_homolysis_kj_per_mol": 412}
{"bond": "C-N", "radicals_formed": "amino radical, [NH2] + O=Cc1n[c]cs1", "enthalpy_of_homolysis_kj_per_mol": 451}
{"bond": "C-H", "radicals_formed": "Nc1[c]sc(C=O)n1 + hydrogen atom, [H]", "enthalpy_of_homolysis_kj_per_mol": 497}

### Nc1csc(F)n1

{"bond": "N-H", "radicals_formed": "[NH]c1csc(F)n1 + hydrogen atom, [H]", "enthalpy_of_homolysis_kj_per_mol": 367}
{"bond": "C-N", "radicals_formed": "amino radical, [NH2] + Fc1n[c]cs1", "enthalpy_of_homolysis_kj_per_mol": 451}
{"bond": "C-H", "radicals_formed": "Nc1[c]sc(F)n1 + hydrogen atom, [H]", "enthalpy_of_homolysis_kj_per_mol": 477}
{"bond": "C-F", "radicals_formed": "Nc1cs[c]n1 + fluorine atom, [F]", "enthalpy_of_homolysis_kj_per_mol": 517}

### Nc1csc(N)n1

{"bond": "N-H", "radicals_formed": "[NH]c1nc(N)cs1 + hydrogen atom, [H]", "enthalpy_of_homolysis_kj_per_mol": 345}
{"bond": "N-H", "radicals_formed": "[NH]c1csc(N)n1 + hydrogen atom, [H]", "enthalpy_of_homolysis_kj_per_mol": 358}
{"bond": "C-N", "radicals_formed": "Nc1cs[c]n1 + amino radical, [NH2]", "enthalpy_of_homolysis_kj_per_mol": 443}
{"bond": "C-N", "radicals_formed": "amino radical, [NH2] + Nc1n[c]cs1", "enthalpy_of_homolysis_kj_per_mol": 447}
{"bond": "C-H", "radicals_formed": "Nc1[c]sc(N)n1 + hydrogen atom, [H]", "enthalpy_of_homolysis_kj_per_mol": 458}

### Nc1csc(O)n1

{"bond": "O-H", "radicals_formed": "Nc1csc([O])n1 + hydrogen atom, [H]", "enthalpy_of_homolysis_kj_per_mol": 297}
{"bond": "N-H", "radicals_formed": "[NH]c1csc(O)n1 + hydrogen atom, [H]", "enthalpy_of_homolysis_kj_per_mol": 361}
{"bond": "C-N", "radicals_formed": "amino radical, [NH2] + Oc1n[c]cs1", "enthalpy_of_homolysis_kj_per_mol": 449}
{"bond": "C-H", "radicals_formed": "Nc1[c]sc(O)n1 + hydrogen atom, [H]", "enthalpy_of_homolysis_kj_per_mol": 470}
{"bond": "C-O", "radicals_formed": "Nc1cs[c]n1 + hydroxyl radical, [OH]", "enthalpy_of_homolysis_kj_per_mol": 475}